A relaxed molecule, calculated positions (Å). Atoms in no particular order

{"atoms": ["H", "N", "H", "C", "H", "O", "C", "H", "C", "H", "H", "C", "H", "C", "H", "C", "O", "H", "C", "H", "H", "N", "H", "H", "C", "C", "H", "C", "C"],
 "positions": [[-3.588, 3.943, 0.566], [1.206, -0.489, -0.013], [-0.886, 1.036, 2.178], [-1.589, 1.339, 1.415], [-4.069, 2.43, -1.335], [3.741, -2.267, 0.098], [-3.105, 2.978, 0.505], [5.031, -2.561, -1.567], [-2.762, 0.884, -0.637], [2.241, 0.204, -1.653], [2.527, -2.316, -1.638], [-1.866, 0.48, 0.353], [-1.574, -1.32, 2.178], [-3.377, 2.127, -0.563], [1.189, -0.606, 0.987], [3.105, -1.638, -1.021], [-0.055, -0.7, -1.887], [-1.844, -1.533, -0.324], [-1.18, -0.863, 0.228], [-1.993, 3.239, 2.321], [5.168, -0.93, -0.736], [-0.79, -1.376, 1.54], [-2.964, 0.224, -1.47], [3.124, 0.285, -0.114], [0.046, -0.691, -0.671], [-2.211, 2.581, 1.491], [-0.531, -2.351, 1.469], [2.454, -0.32, -0.722], [4.555, -1.79, -0.978]]}

Bonds of each atom but hydrogen, with their lengths:
N2: H15 1.007, C25 1.349, C28 1.445
C4: H3 1.081, C12 1.394, C26 1.391
O6: C16 1.433, C29 1.431
C7: H1 1.081, C14 1.392, C26 1.389
C9: C12 1.395, C14 1.389, H23 1.082
C12: C4 1.394, C9 1.395, C19 1.513
C14: H5 1.080, C7 1.392, C9 1.389
C16: O6 1.433, H11 1.084, C28 1.500, C29 1.459
O17: C25 1.220
C19: C12 1.513, H18 1.093, N22 1.462, C25 1.530
N22: H13 1.012, C19 1.462, H27 1.011
C25: N2 1.349, O17 1.220, C19 1.530
C26: C4 1.391, C7 1.389, H20 1.081
C28: N2 1.445, H10 1.089, C16 1.500, H24 1.088
C29: O6 1.431, H8 1.081, C16 1.459, H21 1.083

Double bond: O17=C25
Aromatic bonds: C4:C12, C4:C26, C7:C14, C7:C26, C9:C12, C9:C14

SMILES: N[C@H](C(=O)NC[C@H]1CO1)c1ccccc1

Atoms in the order of the SMILES: N22, C19, C25, O17, N2, C28, C16, C29, O6, C12, C9, C14, C7, C26, C4